Acidities, computed (isolated molecules, 298.15 K, ±2 kJ/mol):

C#CCC(C)P(=O)(OC)OC:

| ion formed | atom | deprotonation enthalpy (kJ/mol) |
| --- | --- | --- |
| [C-]#CCC(C)P(=O)(OC)OC | C | 1562 |

C#CCC(C)S(C)(=O)=O:

| ion formed | atom | deprotonation enthalpy (kJ/mol) |
| --- | --- | --- |
| C#CCC(C)S([CH2-])(=O)=O | C | 1513 |
| C#CC[C-](C)S(C)(=O)=O | C | 1530 |
| [C-]#CCC(C)S(C)(=O)=O | C | 1530 |

C#CCC(C)SC:

| ion formed | atom | deprotonation enthalpy (kJ/mol) |
| --- | --- | --- |
| [C-]#CCC(C)SC | C | 1574 |

C#CCC(C)[N+](=O)[O-]:

| ion formed | atom | deprotonation enthalpy (kJ/mol) |
| --- | --- | --- |
| C#CC[C-](C)[N+](=O)[O-] | C | 1477 |
| [C-]#CCC(C)[N+](=O)[O-] | C | 1541 |